# Computed proton affinities (isolated molecules, 298.15 K, machine-learned potential, ±2 kJ/mol)

## OCC=CC(O)C1CC1

ion formed,atom,proton affinity (kJ/mol)
OCC=CC([OH2+])C1CC1,O,880

## CC(C)(C)CC(N)CC(N)=O

ion formed,atom,proton affinity (kJ/mol)
CC(C)(C)CC([NH3+])CC(N)=O,N,981

## CN(CC(F)(F)F)C(=O)CCO

ion formed,atom,proton affinity (kJ/mol)
CN(CC(F)(F)F)C(=[OH+])CCO,O,910